Bonds broken and formed (computed, gas phase, 298.15 K, bond dissociation enthalpies in kJ/mol, ±2 kJ/mol)

C=COC(C=Cc1ccc(N)cc1)C(N)=O + ClCl (chlorine) → Nc1ccc(Cl)cc1 + C=COC(C=CCl)C(N)=O: ΔH -68 kJ/mol
  broken: C-C in C=COC(C=Cc1ccc(N)cc1)C(N)=O 497, Cl-Cl in ClCl (chlorine) 242
  formed: C-Cl in Nc1ccc(Cl)cc1 409, C-Cl in C=COC(C=CCl)C(N)=O 398

CCc1ccccc1N(C)C + BrBr (bromine) → CC(Br)c1ccccc1N(C)C + Br (hydrogen bromide): ΔH -58 kJ/mol
  broken: C-H in CCc1ccccc1N(C)C 362, Br-Br in BrBr (bromine) 192
  formed: C-Br in CC(Br)c1ccccc1N(C)C 247, H-Br in Br (hydrogen bromide) 365

N#CCC(C=O)c1ccncc1 + ClCl (chlorine) → O=CC(Cl)c1ccncc1 + N#CCCl: ΔH -52 kJ/mol
  broken: C-C in N#CCC(C=O)c1ccncc1 277, Cl-Cl in ClCl (chlorine) 242
  formed: C-Cl in O=CC(Cl)c1ccncc1 274, C-Cl in N#CCCl 297